## Computed conformers of CC(C)(C)c1cccc(/C=C\CO)c1 (isolated molecules, atoms numbered as in the SMILES, hydrogens last, ±0.1 kcal/mol)

conformer	shape	energy above the lowest (kcal/mol)
1	C1-C2-C5-C6 4°; C8-C9-C10-C11 -145°; C10-C11-C12-O13 -90°; C11-C12-O13-H31 -51°	0.00
2	C1-C2-C5-C6 -58°; C8-C9-C10-C11 -143°; C10-C11-C12-O13 138°; C11-C12-O13-H31 -59°	0.30
3	C1-C2-C5-C6 -121°; C8-C9-C10-C11 -39°; C10-C11-C12-O13 -136°; C11-C12-O13-H31 60°	0.53
4	C1-C2-C5-C6 -179°; C8-C9-C10-C11 38°; C10-C11-C12-O13 -106°; C11-C12-O13-H31 42°	1.16
5	C1-C2-C5-C6 180°; C8-C9-C10-C11 38°; C10-C11-C12-O13 -98°; C11-C12-O13-H31 -171°	1.26